**Conformers (computed, isolated molecules, atoms numbered as in the SMILES, hydrogens last, machine-learned potential, ±0.1 kcal/mol)**

**COC(=O)C/N=C(\C)OC**

conformer	shape	energy above the lowest (kcal/mol)
1	C1-O2-C3-O4 1°; O2-C3-C5-N6 -163°; C3-C5-N6-C7 -73°; N6-C7-O9-C10 -3°	0.00
2	C1-O2-C3-O4 -1°; O2-C3-C5-N6 157°; C3-C5-N6-C7 81°; N6-C7-O9-C10 2°	0.07
3	C1-O2-C3-O4 1°; O2-C3-C5-N6 45°; C3-C5-N6-C7 -99°; N6-C7-O9-C10 0°	1.23
4	C1-O2-C3-O4 0°; O2-C3-C5-N6 -179°; C3-C5-N6-C7 -180°; N6-C7-O9-C10 0°	2.09

**COC(=O)C/N=C(\CC#N)OC**

conformer	shape	energy above the lowest (kcal/mol)
1	C1-O2-C3-O4 -2°; O2-C3-C5-N6 153°; C3-C5-N6-C7 79°; N6-C7-C8-C9 69°; N6-C7-O11-C12 0°	0.00
2	C1-O2-C3-O4 0°; O2-C3-C5-N6 -37°; C3-C5-N6-C7 81°; N6-C7-C8-C9 -112°; N6-C7-O11-C12 3°	1.48
3	C1-O2-C3-O4 1°; O2-C3-C5-N6 -153°; C3-C5-N6-C7 -73°; N6-C7-C8-C9 128°; N6-C7-O11-C12 -3°	1.80

**COC(=O)C/N=C(/CC1CC1)OC**

conformer	shape	energy above the lowest (kcal/mol)
1	C1-O2-C3-O4 -1°; O2-C3-C5-N6 171°; C3-C5-N6-C7 70°; N6-C7-C8-C9 1°; C7-C8-C9-C10 86°	0.00
2	C1-O2-C3-O4 0°; O2-C3-C5-N6 170°; C3-C5-N6-C7 69°; N6-C7-C8-C9 96°; C7-C8-C9-C10 -70°	0.30
3	C1-O2-C3-O4 0°; O2-C3-C5-N6 175°; C3-C5-N6-C7 76°; N6-C7-C8-C9 98°; C7-C8-C9-C10 -142°	0.39
4	C1-O2-C3-O4 2°; O2-C3-C5-N6 22°; C3-C5-N6-C7 66°; N6-C7-C8-C9 100°; C7-C8-C9-C10 -142°	1.11
5	C1-O2-C3-O4 -2°; O2-C3-C5-N6 -52°; C3-C5-N6-C7 159°; N6-C7-C8-C9 91°; C7-C8-C9-C10 -52°	1.46

**COC(=O)C/N=C(\CC1CC1)OC**

conformer	shape	energy above the lowest (kcal/mol)
1	C1-O2-C3-O4 1°; O2-C3-C5-N6 -160°; C3-C5-N6-C7 -81°; N6-C7-C8-C9 142°; C7-C8-C9-C10 -148°	0.00
2	C1-O2-C3-O4 -1°; O2-C3-C5-N6 157°; C3-C5-N6-C7 77°; N6-C7-C8-C9 116°; C7-C8-C9-C10 -83°	0.03
3	C1-O2-C3-O4 -1°; O2-C3-C5-N6 155°; C3-C5-N6-C7 83°; N6-C7-C8-C9 88°; C7-C8-C9-C10 80°	0.18
4	C1-O2-C3-O4 -1°; O2-C3-C5-N6 175°; C3-C5-N6-C7 97°; N6-C7-C8-C9 -85°; C7-C8-C9-C10 170°	0.55

**COC(=O)C/N=C(/CCl)OC**

conformer	shape	energy above the lowest (kcal/mol)
1	C1-O2-C3-O4 0°; O2-C3-C5-N6 172°; C3-C5-N6-C7 68°; N6-C7-C8-Cl9 -119°; N6-C7-O10-C11 -149°	0.00
2	C1-O2-C3-O4 0°; O2-C3-C5-N6 -172°; C3-C5-N6-C7 -69°; N6-C7-C8-Cl9 -104°; N6-C7-O10-C11 155°	1.67
3	C1-O2-C3-O4 0°; O2-C3-C5-N6 171°; C3-C5-N6-C7 78°; N6-C7-C8-Cl9 108°; N6-C7-O10-C11 171°	1.71
4	C1-O2-C3-O4 1°; O2-C3-C5-N6 18°; C3-C5-N6-C7 63°; N6-C7-C8-Cl9 -113°; N6-C7-O10-C11 -160°	1.80

**COC(=O)C/N=C(/C[SiH3])OC**

conformer	shape	energy above the lowest (kcal/mol)
1	C1-O2-C3-O4 0°; O2-C3-C5-N6 174°; C3-C5-N6-C7 71°; N6-C7-C8-Si9 -1°; N6-C7-O10-C11 -163°	0.00
2	C1-O2-C3-O4 1°; O2-C3-C5-N6 20°; C3-C5-N6-C7 65°; N6-C7-C8-Si9 0°; N6-C7-O10-C11 -176°	1.24
3	C1-O2-C3-O4 1°; O2-C3-C5-N6 -171°; C3-C5-N6-C7 -69°; N6-C7-C8-Si9 104°; N6-C7-O10-C11 150°	1.32
4	C1-O2-C3-O4 0°; O2-C3-C5-N6 175°; C3-C5-N6-C7 72°; N6-C7-C8-Si9 86°; N6-C7-O10-C11 -180°	1.36